**Bond dissociation enthalpies of O=S(=O)(Nc1ncc(Cl)cc1OC(F)(F)F)c1cnccn1, calculated (isolated molecules, 298.15 K, from a machine-learned potential, ±0.03 eV)**

bond: radicals formed | bond dissociation enthalpy (eV)
- N-S: O=[S](=O)c1cnccn1 + [NH]c1ncc(Cl)cc1OC(F)(F)F | 2.792
- C-O: [O]c1cc(Cl)cnc1NS(=O)(=O)c1cnccn1 + F[C](F)F | 3.204
- C-S: O=[S](=O)Nc1ncc(Cl)cc1OC(F)(F)F + [c]1cnccn1 | 3.453
- C-Cl: O=S(=O)(Nc1nc[c]cc1OC(F)(F)F)c1cnccn1 + chlorine atom, [Cl] | 4.186
- N-H: O=S(=O)([N]c1ncc(Cl)cc1OC(F)(F)F)c1cnccn1 + hydrogen atom, [H] | 4.264
- C-N: [NH]S(=O)(=O)c1cnccn1 + FC(F)(F)Oc1[c]ncc(Cl)c1 | 4.516
- C-H: O=S(=O)(Nc1ncc(Cl)cc1OC(F)(F)F)c1cn[c]cn1 + hydrogen atom, [H] | 4.688
- C-O: O=S(=O)(Nc1[c]cc(Cl)cn1)c1cnccn1 + [O]C(F)(F)F | 4.701
- C-H: O=S(=O)(Nc1ncc(Cl)cc1OC(F)(F)F)c1cnc[c]n1 + hydrogen atom, [H] | 4.717
- C-H: O=S(=O)(Nc1ncc(Cl)cc1OC(F)(F)F)c1[c]nccn1 + hydrogen atom, [H] | 4.776
- C-H: O=S(=O)(Nc1n[c]c(Cl)cc1OC(F)(F)F)c1cnccn1 + hydrogen atom, [H] | 4.782
- C-H: O=S(=O)(Nc1ncc(Cl)[c]c1OC(F)(F)F)c1cnccn1 + hydrogen atom, [H] | 5.038
- C-F: O=S(=O)(Nc1ncc(Cl)cc1O[C](F)F)c1cnccn1 + fluorine atom, [F] | 5.518